Computed enthalpies of isomers of C11H11F3O2 (gas phase, 298.15 K, machine-learned potential, ±1.1 kJ/mol):

{"isomer": "COC[C@H]1O[C@@H]1c1ccc(C(F)(F)F)cc1", "enthalpy_above_the_lowest_of_these_kj_per_mol": 0.0}
{"isomer": "COC[C@H]1O[C@H]1c1ccc(C(F)(F)F)cc1", "enthalpy_above_the_lowest_of_these_kj_per_mol": 3.1}